Geometry and vibrations of N[C@]1(C(F)(F)F)CC[C@@H]2CC[C@]2(NCc2nc(C(=O)O)n[nH]2)O1, C12H16F3N5O3, computed (isolated molecules, Å, at the energy minimum)

Harmonic vibrations (cm^-1): 21, 35, 56, 63, 82, 92, 100, 130, 138, 158, 183, 206, 228, 261, 270, 290, 305, 312, 333, 348, 358, 384, 418, 458, 462, 478, 508, 522, 558, 575, 585, 622, 636, 655, 666, 672, 686, 698, 741, 748, 769, 777, 789, 810, 814, 863, 876, 900, 914, 956, 968, 979, 1006, 1012, 1029, 1063, 1072, 1096, 1112, 1126, 1145, 1152, 1167, 1175, 1201, 1213, 1217, 1219, 1227, 1234, 1257, 1266, 1286, 1292, 1322, 1334, 1350, 1352, 1361, 1365, 1386, 1399, 1402, 1403, 1477, 1482, 1496, 1497, 1498, 1508, 1517, 1532, 1586, 1656, 1857, 3056, 3060, 3064, 3073, 3087, 3092, 3102, 3108, 3114, 3137, 3160, 3503, 3555, 3595, 3600, 3697
Zero-point energy: 191.3 kcal/mol
Entropy at 298.15 K (vibrations below 60 cm^-1 counted as 60): 609.8 J/(mol K)
Rotational constants (GHz): 0.450, 0.161, 0.132

39
N[C@]1(C(F)(F)F)CC[C@@H]2CC[C@]2(NCc2nc(C(=O)O)n[nH]2)O1
F 2.49 -0.59 1.21
C -0.20 3.22 -1.15
N -1.18 -3.25 -1.65
H 2.59 2.84 -0.73
C 0.69 1.95 -1.19
N -1.06 -3.50 0.59
C 1.68 2.19 1.10
H 0.88 1.57 -2.19
C -1.67 -5.50 -0.74
N -0.77 -2.24 0.22
H -0.53 -1.53 0.90
C -0.45 1.20 -0.45
C -1.30 -4.07 -0.57
H -2.23 2.53 -0.44
H -0.91 -1.00 -2.88
H 2.54 1.09 -0.54
N -1.21 0.36 -1.31
H 1.15 3.12 1.27
O -1.80 -6.28 0.16
N -0.02 1.57 2.73
C -1.17 2.53 -0.17
H 0.54 2.06 3.42
H -0.51 0.81 3.20
H 2.61 2.24 1.68
H -1.06 2.84 0.87
H 0.29 4.12 -0.77
O -0.01 0.43 0.70
F 2.47 0.30 3.18
H 0.50 -0.65 -1.89
H -1.70 -5.05 -2.56
H -0.65 3.44 -2.11
C 1.69 -0.10 2.16
C -0.57 -0.83 -1.86
O -1.86 -5.84 -2.03
H -2.13 0.18 -0.94
C -0.84 -2.10 -1.11
C 0.81 1.06 1.66
F 0.94 -1.11 2.61
C 1.97 2.01 -0.38